Reaction energies (calculated, gas phase, 298.15 K, machine-learned potential, ±3 kJ/mol)

reaction: type | reaction enthalpy (kJ/mol) | ΔG (kJ/mol)
- Cc1ccncc1CN + nitric acid, O[N+](=O)[O-] = Cc1ccnc([N+](=O)[O-])c1CN + water, O: nitration of the aromatic ring with nitric acid | -120 | -113
- Cc1ccncc1CN + chlorine, ClCl = NCc1cnccc1CCl + hydrogen chloride, Cl: chlorination of a saturated carbon | -113 | -110
- Cc1ccncc1CN + chlorine, ClCl = Cc1ccnc(Cl)c1CN + hydrogen chloride, Cl: chlorination of the aromatic ring | -128 | -126
- Cc1ccncc1CN + methane, C = methylamine, CN + Cc1ccncc1C: exchange of groups with methane | 16 | 7
- C#CCC(CN)C(=O)NCNC(C)=O + chlorine, ClCl = C#CCC(CN)C(=O)NC(Cl)NC(C)=O + hydrogen chloride, Cl: chlorination of a saturated carbon | -112 | -109
- C#CCC(CN)C(=O)NCNC(C)=O + water, O = C#CCC(CN)C(=O)NCN + acetic acid, CC(=O)O: hydrolysis of the C(=O)-N bond | 30 | 22
- C#CCC(CN)C(=O)NCNC(C)=O + chlorine, ClCl = C#CCC(Cl)(CN)C(=O)NCNC(C)=O + hydrogen chloride, Cl: chlorination of a saturated carbon | -120 | -118
- C#CCC(CN)C(=O)NCNC(C)=O + hydrogen, [H][H] = C=CCC(CN)C(=O)NCNC(C)=O: hydrogenation of the C#C bond to C=C | -167 | -130